# Computed effects of one substituent (isolated molecules, 298.15 K, ±0.6 kcal/mol)

## Bond dissociation enthalpy

substituent	molecule	product	bond dissociation enthalpy (kcal/mol)
cyclopropyl	O=Cc1cccc(NCC2CC2)c1	[NH]c1cccc(C=O)c1 + [CH2]C1CC1	72.7
carboxy	O=Cc1cccc(NCC(=O)O)c1	[NH]c1cccc(C=O)c1 + [CH2]C(=O)O	70.8
carbamoyl	NC(=O)CNc1cccc(C=O)c1	[CH2]C(N)=O + [NH]c1cccc(C=O)c1	72.5
fluoro	O=Cc1cccc(NCF)c1	[NH]c1cccc(C=O)c1 + [CH2]F	81.6
acetyl	CC(=O)CNc1cccc(C=O)c1	[CH2]C(C)=O + [NH]c1cccc(C=O)c1	70.5

substituent	molecule	product	bond dissociation enthalpy (kcal/mol)
phenyl	c1ccc(-c2ccc3cc[nH]c3c2)cc1	[c]1cc(-c2ccccc2)cc2[nH]ccc12 + [H]	113.0
vinyl	C=Cc1ccc2cc[nH]c2c1	C=Cc1c[c]c2cc[nH]c2c1 + [H]	112.9
dimethylamino	CN(C)c1ccc2cc[nH]c2c1	CN(C)c1c[c]c2cc[nH]c2c1 + [H]	112.7
tert-butyl	CC(C)(C)c1ccc2cc[nH]c2c1	CC(C)(C)c1c[c]c2cc[nH]c2c1 + [H]	112.7
acetoxy	CC(=O)Oc1ccc2cc[nH]c2c1	CC(=O)Oc1c[c]c2cc[nH]c2c1 + [H]	113.4

## Oxidation of the C(=O)-H group with hydrogen peroxide with OO

substituent	molecule	product	reaction enthalpy (kcal/mol)
cyano	CN(C)C(CC#N)CC=O	CN(C)C(CC#N)CC(=O)O + O	-89.2
acetamido	CC(=O)NCC(CC=O)N(C)C	CC(=O)NCC(CC(=O)O)N(C)C + O	-88.7
4-methylphenyl	Cc1ccc(CC(CC=O)N(C)C)cc1	Cc1ccc(CC(CC(=O)O)N(C)C)cc1 + O	-88.6
nitro	CN(C)C(CC=O)C[N+](=O)[O-]	CN(C)C(CC(=O)O)C[N+](=O)[O-] + O	-89.0
4-pyridyl	CN(C)C(CC=O)Cc1ccncc1	CN(C)C(CC(=O)O)Cc1ccncc1 + O	-89.5